## Proton affinities (computed, gas phase, 298.15 K, machine-learned potential, ±0.5 kcal/mol)

### C=Cc1nnc(C(=O)OCOc2ncon2)c(S)n1

| ion formed | atom | proton affinity (kcal/mol) |
| --- | --- | --- |
| C=Cc1nc(S)c(C(=O)OCOc2ncon2)n[nH+]1 | N | 220.5 |
| C=Cc1n[nH+]c(C(=O)OCOc2ncon2)c(S)n1 | N | 219.6 |
| C=Cc1nnc(C(=O)OCOc2noc[nH+]2)c(S)n1 | N | 215.4 |
| C=Cc1nnc(C(=O)OCOc2nco[nH+]2)c(S)n1 | N | 215.3 |
| C=Cc1nnc(C(=O)OCOc2ncon2)c(S)[nH+]1 | N | 208.1 |
| C=Cc1nnc(C(=[OH+])OCOc2ncon2)c(S)n1 | O | 205.2 |
| C=Cc1nnc(C(=O)[OH+]COc2ncon2)c(S)n1 | O | 190.3 |
| C=Cc1nnc(C(=O)OCOc2ncon2)c([SH2+])n1 | S | 183.2 |

### C=Cc1nnc(Cl)[nH]1

| ion formed | atom | proton affinity (kcal/mol) |
| --- | --- | --- |
| C=Cc1[nH]c(Cl)n[nH+]1 | N | 218.8 |
| C=Cc1n[nH+]c(Cl)[nH]1 | N | 217.4 |

### C=Cc1nnc(F)[nH]1

| ion formed | atom | proton affinity (kcal/mol) |
| --- | --- | --- |
| C=Cc1[nH]c(F)n[nH+]1 | N | 216.7 |
| C=Cc1n[nH+]c(F)[nH]1 | N | 213.1 |

### C=Cc1nnc(NN)[nH]1

| ion formed | atom | proton affinity (kcal/mol) |
| --- | --- | --- |
| C=Cc1n[nH+]c(NN)[nH]1 | N | 232.4 |
| C=Cc1nnc(N[NH3+])[nH]1 | N | 207.3 |
| C=Cc1nnc([NH2+]N)[nH]1 | N | 196.5 |

### C=Cc1nnc(NN)s1

| ion formed | atom | proton affinity (kcal/mol) |
| --- | --- | --- |
| C=Cc1n[nH+]c(NN)s1 | N | 227.1 |
| C=Cc1[nH+]nc(NN)s1 | N | 225.9 |
| C=Cc1nnc(N[NH3+])s1 | N | 206.4 |
| C=Cc1nnc([NH2+]N)s1 | N | 196.6 |

### C=Cc1nncnc1NC(F)F

| ion formed | atom | proton affinity (kcal/mol) |
| --- | --- | --- |
| C=Cc1n[nH+]cnc1NC(F)F | N | 220.8 |
| C=Cc1[nH+]ncnc1NC(F)F | N | 214.3 |
| C=Cc1nnc[nH+]c1NC(F)F | N | 205.9 |
| C=Cc1nncnc1[NH2+]C(F)F | N | 184.3 |

### C=Cc1nnn(C)n1

| ion formed | atom | proton affinity (kcal/mol) |
| --- | --- | --- |
| C=Cc1nn(C)n[nH+]1 | N | 211.8 |
| C=Cc1nnn(C)[nH+]1 | N | 197.5 |
| C=Cc1n[nH+]n(C)n1 | N | 196.1 |

### C=Cc1nnncc1C

| ion formed | atom | proton affinity (kcal/mol) |
| --- | --- | --- |
| C=Cc1n[nH+]ncc1C | N | 219.5 |
| C=Cc1nn[nH+]cc1C | N | 217.0 |
| C=Cc1[nH+]nncc1C | N | 214.9 |